Proton affinities (calculated, gas phase, 298.15 K, ±2 kJ/mol)

COCC(=N)OCN

ion formed        atom  proton affinity (kJ/mol)
COCC(=[NH2+])OCN  N     957
COCC(=N)OC[NH3+]  N     920

COCC(=N)OCc1ccc([N+](=O)[O-])cc1

ion formed                             atom  proton affinity (kJ/mol)
COCC(=[NH2+])OCc1ccc([N+](=O)[O-])cc1  N     931
COCC(=N)[OH+]Cc1ccc([N+](=O)[O-])cc1   O     787

COCCC(=N)OCSC

ion formed          atom  proton affinity (kJ/mol)
COCCC(=[NH2+])OCSC  N     981
COCCC(=N)OC[SH+]C   S     846

COCCOC(=N)CC#N

ion formed           atom  proton affinity (kJ/mol)
COCCOC(=[NH2+])CC#N  N     938
COCCOC(=N)CC#[NH+]   N     806
COCC[OH+]C(=N)CC#N   O     771

COCCOC(=N)CCC(C)=O

ion formed               atom  proton affinity (kJ/mol)
COCCOC(=[NH2+])CCC(C)=O  N     998

COCOC(C)=N

ion formed       atom  proton affinity (kJ/mol)
COCOC(C)=[NH2+]  N     956
COC[OH+]C(C)=N   O     784

COc1ccc(CC(=N)OCCN)cc1

ion formed                   atom  proton affinity (kJ/mol)
COc1ccc(CC(=[NH2+])OCCN)cc1  N     1010
COc1ccc(CC(=N)OCC[NH3+])cc1  N     993
C[OH+]c1ccc(CC(=N)OCCN)cc1   O     795

COc1ccc(COC(=N)CC2CCC2)cc1

ion formed                       atom  proton affinity (kJ/mol)
COc1ccc(COC(=[NH2+])CC2CCC2)cc1  N     977
COc1ccc(C[OH+]C(=N)CC2CCC2)cc1   O     825
C[OH+]c1ccc(COC(=N)CC2CCC2)cc1   O     795